Relaxed molecules: calculated positions (Å); atoms in the order of the SMILES, hydrogens last

atom,x (Å),y (Å),z (Å)
C1,-2.088,2.776,0.562
C2,-1.660,1.520,0.477
C3,-0.314,1.091,0.951
O4,0.346,0.492,-0.159
C5,1.668,0.181,0.032
C6,2.315,-0.632,-0.806
B7,1.661,-1.354,-2.019
O8,2.431,-2.201,-2.758
O9,0.352,-1.185,-2.369
S10,-0.376,-0.023,2.385
C11,-1.165,-1.454,1.626
H12,-1.463,3.556,0.977
H13,-3.075,3.056,0.226
H14,-2.289,0.748,0.053
H15,0.258,1.955,1.303
H16,2.122,0.659,0.891
H17,3.366,-0.778,-0.592
H18,1.930,-2.586,-3.480
H19,-0.075,-0.549,-1.787
H20,-1.148,-2.240,2.377
H21,-0.598,-1.783,0.758
H22,-2.196,-1.249,1.354

SMILES: C=C[C@H](O/C=C\B(O)O)SC

atom,x (Å),y (Å),z (Å)
C1,-0.636,2.572,-0.753
P2,0.498,1.131,-0.680
C3,-0.071,0.235,-2.176
C4,-0.390,0.196,0.655
C5,0.437,-0.893,1.321
N6,-0.263,-1.529,2.367
O7,1.644,-0.473,1.808
N8,0.743,-1.927,0.148
O9,1.818,-1.833,-0.421
O10,-0.155,-2.696,-0.153
H11,-0.525,3.174,0.146
H12,-0.365,3.189,-1.609
H13,-1.677,2.265,-0.856
H14,0.211,0.818,-3.053
H15,-1.153,0.095,-2.177
H16,0.418,-0.734,-2.251
H17,-1.329,-0.226,0.290
H18,-0.617,0.907,1.450
H19,0.342,-2.178,2.853
H20,-1.070,-2.020,2.010
H21,2.139,-0.075,1.082

SMILES: CP(C)C[C@](N)(O)[N+](=O)[O-]